# Conformers (computed, isolated molecules, atoms numbered as in the SMILES, hydrogens last, ±0.1 kcal/mol)

## O=C(O[C@@H]1CCCNCC1)[C@@H]1CCCNC1

conformer: shape | energy above the lowest (kcal/mol)
1: O1-C2-O3-C4 2°; C2-O3-C4-C5 -152°; O1-C2-C11-C12 32°; C2 on C11 equatorial | 0.00
2: O1-C2-O3-C4 2°; C2-O3-C4-C5 -152°; O1-C2-C11-C12 8°; C2 on C11 axial | 1.20
3: O1-C2-O3-C4 -2°; C2-O3-C4-C5 -76°; O1-C2-C11-C12 110°; C2 on C11 axial | 1.83
4: O1-C2-O3-C4 -5°; C2-O3-C4-C5 -79°; O1-C2-C11-C12 172°; C2 on C11 axial | 2.58
5: O1-C2-O3-C4 0°; C2-O3-C4-C5 62°; O1-C2-C11-C12 52°; C2 on C11 axial | 3.03

## O=C(O[C@@H]1CCCNCC1)[C@H]1CCCNC1

1: O1-C2-O3-C4 -5°; C2-O3-C4-C5 -83°; O1-C2-C11-C12 7°; C2 on C11 axial | 0.00
2: O1-C2-O3-C4 -1°; C2-O3-C4-C5 -151°; O1-C2-C11-C12 11°; C2 on C11 axial | 0.20
3: O1-C2-O3-C4 0°; C2-O3-C4-C5 -154°; O1-C2-C11-C12 19°; C2 on C11 axial | 0.87
4: O1-C2-O3-C4 2°; C2-O3-C4-C5 -154°; O1-C2-C11-C12 -111°; C2 on C11 equatorial | 1.35
5: O1-C2-O3-C4 0°; C2-O3-C4-C5 -154°; O1-C2-C11-C12 -24°; C2 on C11 equatorial | 1.61

## CC(=O)Nc1cccnc1O

1: C1-C2-N4-C5 178°; C2-N4-C5-C6 2°; N9-C10-O11-H19 0° | 0.00
2: C1-C2-N4-C5 175°; C2-N4-C5-C6 -141°; N9-C10-O11-H19 151°; hydrogen bond O11-H···O3 1.68 Å | 4.15
3: C1-C2-N4-C5 3°; C2-N4-C5-C6 -40°; N9-C10-O11-H19 0° | 4.53

19
CC(=O)Nc1cccnc1O conformer 1, 0.00 kcal/mol
C 2.6633 -0.1231 2.0419
C 1.2431 -0.4007 1.6134
O 0.4825 -1.0776 2.2769
N 0.9046 0.1516 0.4065
C -0.3160 0.0384 -0.2657
C -1.4395 -0.6390 0.1800
C -2.5803 -0.6383 -0.6268
C -2.5599 0.0296 -1.8331
N -1.4746 0.6885 -2.2766
C -0.4106 0.6808 -1.5129
O 0.6951 1.3417 -1.9443
H 2.6918 -0.0695 3.1254
H 3.0590 0.7965 1.6159
H 3.2931 -0.9532 1.7242
H 1.5996 0.7002 -0.0698
H -1.4147 -1.1467 1.1291
H -3.4718 -1.1559 -0.3066
H -3.4243 0.0523 -2.4809
H 0.4597 1.7243 -2.7968

19
CC(=O)Nc1cccnc1O conformer 2, 4.15 kcal/mol
C 0.1265 1.2002 -3.0575
C -0.4160 0.9123 -1.6838
O -1.4856 1.3809 -1.3122
N 0.3434 0.0970 -0.9103
C 0.1388 -0.2615 0.4485
C 1.2566 -0.3657 1.2618
C 1.1227 -0.8287 2.5627
C -0.1489 -1.1718 2.9917
N -1.2395 -1.0581 2.2331
C -1.1167 -0.6119 0.9914
O -2.2465 -0.5564 0.2815
H -0.5561 0.7779 -3.7915
H 1.1231 0.7980 -3.2217
H 0.1410 2.2780 -3.1977
H 1.2248 -0.1897 -1.2991
H 2.2270 -0.0927 0.8668
H 1.9759 -0.9220 3.2168
H -0.3093 -1.5556 3.9905
H -2.1610 0.1702 -0.3711

19
CC(=O)Nc1cccnc1O conformer 3, 4.53 kcal/mol
C -0.4056 -1.8264 1.8652
C -1.0986 -2.0164 0.5422
O -1.7661 -3.0027 0.3047
N -0.9586 -1.0463 -0.4271
C -0.2107 0.1349 -0.4267
C -0.0613 0.9954 0.6471
C 0.7132 2.1471 0.4996
C 1.2828 2.4149 -0.7284
N 1.1139 1.6157 -1.7944
C 0.3971 0.5276 -1.6348
O 0.2020 -0.2743 -2.7054
H -0.2906 -2.8094 2.3091
H -1.0269 -1.2233 2.5262
H 0.5625 -1.3418 1.7638
H -1.3084 -1.3442 -1.3256
H -0.5488 0.7845 1.5859
H 0.8524 2.8256 1.3272
H 1.8889 3.2951 -0.8875
H 0.6628 0.1441 -3.4413

## CC(C)[C@@H]1O[C@@H]1c1ccccc1

1: C1-C2-C4-O5 163°; O5-C6-C7-C8 1° | 0.00
2: C1-C2-C4-O5 33°; O5-C6-C7-C8 21° | 3.28

## C=C[C@@H](O/C=C/Cl)[Si](C)(C)C

1: C1-C2-C3-O4 -14°; C2-C3-O4-C5 -78°; C3-O4-C5-C6 6°; C2-C3-Si8-C9 -65° | 0.00
2: C1-C2-C3-O4 -13°; C2-C3-O4-C5 -74°; C3-O4-C5-C6 -172°; C2-C3-Si8-C9 174° | 0.60
3: C1-C2-C3-O4 -12°; C2-C3-O4-C5 -73°; C3-O4-C5-C6 174°; C2-C3-Si8-C9 53° | 0.61
4: C1-C2-C3-O4 135°; C2-C3-O4-C5 -68°; C3-O4-C5-C6 -169°; C2-C3-Si8-C9 -57° | 1.17
5: C1-C2-C3-O4 -9°; C2-C3-O4-C5 -145°; C3-O4-C5-C6 -3°; C2-C3-Si8-C9 58° | 1.87

## O=C1[C@@H](c2ccccc2)CC[C@@H]1[C@@H]1CO1

1: C2-C3-C4-C5 121°; C11-C12-C13-C14 27° | 0.00
2: C2-C3-C4-C5 55°; C11-C12-C13-C14 152° | 0.54
3: C2-C3-C4-C5 113°; C11-C12-C13-C14 42° | 0.75